# Computed bond strengths of O=CCS(=O)(=O)NCc1ccccc1 (gas phase, 298.15 K, from a machine-learned potential, ±0.6 kcal/mol)

bond: radicals formed, bond dissociation enthalpy (kcal/mol)
- C-S: [CH2]C=O + O=[S](=O)NCc1ccccc1, 65.9
- N-S: O=CC[S](=O)=O + [NH]Cc1ccccc1, 78.6
- C-N: [NH]S(=O)(=O)CC=O + [CH2]c1ccccc1 (benzyl radical), 79.4
- C-C: [CH]=O (formyl radical) + [CH2]S(=O)(=O)NCc1ccccc1, 84.4
- C-H: O=CCS(=O)(=O)N[CH]c1ccccc1 + [H] (hydrogen atom), 85.3
- C-H: O=[C]CS(=O)(=O)NCc1ccccc1 + [H] (hydrogen atom), 89.9
- C-H: O=C[CH]S(=O)(=O)NCc1ccccc1 + [H] (hydrogen atom), 95.2
- C-C: [CH2]NS(=O)(=O)CC=O + [c]1ccccc1 (phenyl radical), 99.7
- N-H: O=CCS(=O)(=O)[N]Cc1ccccc1 + [H] (hydrogen atom), 103.4
- C-H: O=CCS(=O)(=O)NCc1c[c]ccc1 + [H] (hydrogen atom), 112.8
- C-H: O=CCS(=O)(=O)NCc1[c]cccc1 + [H] (hydrogen atom), 113.0
- C-H: O=CCS(=O)(=O)NCc1cc[c]cc1 + [H] (hydrogen atom), 113.0